Calculated heats of reaction (gas phase, 298.15 K, from a machine-learned potential, ±0.02 eV)

reaction: reaction enthalpy (eV)
FC1=NCCO1 + ClCl = FC1=NC(Cl)CO1 + Cl: -1.304
FC1=NCCO1 + [H][H] = FC1NCCO1: -0.860
FC1=NCCO1 + ClCl = FC1=NCC(Cl)O1 + Cl: -1.320
CC(=O)NC=CC(=O)OCCCl + [H][H] = CC(=O)NCCC(=O)OCCCl: -0.885
CC(=O)NC=CC(=O)OCCCl + C = CC + O=CNC=CC(=O)OCCCl: 0.422
CC(=O)NC=CC(=O)OCCCl + Br = CC(=O)NC(Br)CC(=O)OCCCl: -0.312
CC(=O)NC=CC(=O)OCCCl + C = CCOC(=O)C=CNC(C)=O + CCl: 0.116
CC(C)S(C)(=O)=O + ClCl = CC(CCl)S(C)(=O)=O + Cl: -1.152
CC(C)S(C)(=O)=O + C = CC + CCS(C)(=O)=O: 0.200
CC(C)S(C)(=O)=O + ClCl = CC(C)S(=O)(=O)CCl + Cl: -1.015